Isomers, computed (isolated molecules, 298.15 K):

**C3H2ClN3O (±0.016 eV)**

| isomer | ΔH relative to the lowest isomer listed (eV) |
| --- | --- |
| Oc1ncc(Cl)nn1 | 0.000 |
| O=Cc1nn[nH]c1Cl | 0.432 |

**C6H7NO4S (±0.02 eV)**

| isomer | ΔH relative to the lowest isomer listed (eV) |
| --- | --- |
| CC(=O)O[C@H]1C(=O)NC(=O)[C@@H]1S | 0.000 |
| CS(=O)(=O)[C@H]1C[C@H](C#N)C(=O)O1 | 1.589 |
| CS(=O)(=O)[C@H]1C[C@H](C#N)OC1=O | 1.632 |
| CS(=O)(=O)C(=O)CC(=O)CC#N | 2.233 |
| CS(=O)(=O)c1cccnc1OO | 4.159 |
| C=C/C=C(\C(=O)[S@](C)=O)[N+](=O)[O-] | 6.027 |

**C9H11NO2 (±0.01 eV)**

| isomer | ΔH relative to the lowest isomer listed (eV) |
| --- | --- |
| CC(=O)O/C=C\[C@H]1C[C@H]1CC#N | 0.000 |
| CC(=O)O/C=C\[C@H]1C[C@@H]1CC#N | 0.004 |
| CC(=O)O/C=C/[C@H]1C[C@H]1CC#N | 0.058 |
| CC(=O)O/C=C/[C@H]1C[C@@H]1CC#N | 0.063 |

**C7H8ClNO2 (±0.02 eV)**

| isomer | ΔH relative to the lowest isomer listed (eV) |
| --- | --- |
| N#CC/C=C/C(=O)OCCCl | 0.000 |
| COc1ccc(Cl)cc1NO | 1.435 |

**C7H11NO3 (±0.009 eV)**

| isomer | ΔH relative to the lowest isomer listed (eV) |
| --- | --- |
| CC(=O)[C@H]1C[C@@H](C(N)=O)CO1 | 0.000 |
| CC(=O)[C@H]1C[C@H](C(N)=O)CO1 | 0.031 |

**C12H23NO (±0.01 eV)**

| isomer | ΔH relative to the lowest isomer listed (eV) |
| --- | --- |
| CCO[C@H]1CCCC[C@H]2NCCC[C@@H]21 | 0.000 |
| CCO[C@H]1CCCC[C@@H]2NCCC[C@H]21 | 0.009 |
| CCO[C@H]1CCCC[C@@H]2NCCC[C@@H]21 | 0.026 |
| CCO[C@H]1CCCC[C@H]2NCCC[C@H]21 | 0.077 |

**C9H13F3O2S (±0.011 eV)**

| isomer | ΔH relative to the lowest isomer listed (eV) |
| --- | --- |
| C[C@H]1C[C@@H]2CSCO[C@]2(OC(F)(F)F)C1 | 0.000 |
| C[C@H]1C[C@H]2CSCO[C@@]2(OC(F)(F)F)C1 | 0.010 |
| C[C@H]1C[C@@H]2CSCO[C@@]2(OC(F)(F)F)C1 | 0.075 |
| C[C@H]1C[C@H]2CSCO[C@]2(OC(F)(F)F)C1 | 0.101 |

**C7H14O2Si (±0.009 eV)**

| isomer | ΔH relative to the lowest isomer listed (eV) |
| --- | --- |
| C[Si](C)(C)/C=C/OCC=O | 0.000 |
| C[Si](C)(C)/C=C\OCC=O | 0.109 |